**Reaction enthalpies from bond strengths, calculated (gas phase, 298.15 K, bond dissociation enthalpies in kcal/mol, ±0.5 kcal/mol)**

CC(S)CCCO + C (methane) → CCC(C)S + CCO (ethanol); broken C-C in CC(S)CCCO 88.4, C-H in C (methane) 104.7; formed C-C in CCC(C)S 88.7, C-H in CCO (ethanol) 101.9; ΔH 193.1 - 190.6 = 2.5 kcal/mol